## Tautomeric equilibria (calculated, isolated molecules, 298.15 K, ±0.9 to 2 kJ/mol)

{"tautomer_a": "OCCC=NO", "tautomer_b": "O=NCCCO", "delta_h_a_to_b_kj_per_mol": 71, "delta_g_a_to_b_kj_per_mol": 68}
{"tautomer_a": "ON=CC1CC1", "tautomer_b": "O=NCC1CC1", "delta_h_a_to_b_kj_per_mol": 69, "delta_g_a_to_b_kj_per_mol": 68}
{"tautomer_a": "ON=CC1CCC1", "tautomer_b": "O=NCC1CCC1", "delta_h_a_to_b_kj_per_mol": 64, "delta_g_a_to_b_kj_per_mol": 62}
{"tautomer_a": "ON=CC1CO1", "tautomer_b": "O=NCC1CO1", "delta_h_a_to_b_kj_per_mol": 68, "delta_g_a_to_b_kj_per_mol": 66}
{"tautomer_a": "ON=CCCl", "tautomer_b": "O=NCCCl", "delta_h_a_to_b_kj_per_mol": 63, "delta_g_a_to_b_kj_per_mol": 62}
{"tautomer_a": "ON=CCc1ccccc1", "tautomer_b": "O=NCCc1ccccc1", "delta_h_a_to_b_kj_per_mol": 64, "delta_g_a_to_b_kj_per_mol": 63}
{"tautomer_a": "ON=COC(F)(F)F", "tautomer_b": "O=NCOC(F)(F)F", "delta_h_a_to_b_kj_per_mol": 68, "delta_g_a_to_b_kj_per_mol": 68}
{"tautomer_a": "ON=C[SiH3]", "tautomer_b": "O=NC[SiH3]", "delta_h_a_to_b_kj_per_mol": 54, "delta_g_a_to_b_kj_per_mol": 52}
{"tautomer_a": "ON=Cc1ccc(C(F)(F)F)cc1", "tautomer_b": "O=NCc1ccc(C(F)(F)F)cc1", "delta_h_a_to_b_kj_per_mol": 77, "delta_g_a_to_b_kj_per_mol": 75}
{"tautomer_a": "ON=Cc1ccccc1", "tautomer_b": "O=NCc1ccccc1", "delta_h_a_to_b_kj_per_mol": 76, "delta_g_a_to_b_kj_per_mol": 74}
{"tautomer_a": "ON=Cc1ccco1", "tautomer_b": "O=NCc1ccco1", "delta_h_a_to_b_kj_per_mol": 77, "delta_g_a_to_b_kj_per_mol": 73}
{"tautomer_a": "ON=Cc1ccncc1", "tautomer_b": "O=NCc1ccncc1", "delta_h_a_to_b_kj_per_mol": 77, "delta_g_a_to_b_kj_per_mol": 74}
{"tautomer_a": "ON=Cc1ccncc1", "tautomer_b": "ON=C=C1C=CNC=C1", "delta_h_a_to_b_kj_per_mol": 156, "delta_g_a_to_b_kj_per_mol": 151}
{"tautomer_a": "ON=Cc1ccncc1", "tautomer_b": "O=NC=C1C=CNC=C1", "delta_h_a_to_b_kj_per_mol": 99, "delta_g_a_to_b_kj_per_mol": 100}